Computed conformers (gas phase, atoms numbered as in the SMILES, hydrogens last, ±0.1 kcal/mol):

C[C@@H]([C@@H]1CC[C@@H]2CCC[C@@]23CCCCC[C@@H]13)n1cnnc1CO:

conformer: shape | ΔE (kcal/mol)
1: C1-C2-C3-C4 -67°; C1-C2-N17-C18 106°; N20-C21-C22-O23 -7°; C21-C22-O23-H54 6°; C2 on C3 axial; C7 on C6 equatorial; C9 on C10 axial; C11 on C10 equatorial; C15 on C16 axial; hydrogen bond O23-H···N20 2.04 Å | 0.00
2: C1-C2-C3-C4 45°; C1-C2-N17-C18 -95°; N20-C21-C22-O23 -112°; C21-C22-O23-H54 64° | 0.86
3: C1-C2-C3-C4 -60°; C1-C2-N17-C18 -90°; N20-C21-C22-O23 -126°; C21-C22-O23-H54 174°; C2 on C3 axial; C7 on C6 equatorial; C9 on C10 axial; C11 on C10 equatorial; C15 on C16 axial | 1.93
4: C1-C2-C3-C4 59°; C1-C2-N17-C18 165°; N20-C21-C22-O23 109°; C21-C22-O23-H54 -66° | 2.26

C[C@@H]([C@@H]1CC[C@@H]2CCC[C@]23CCCCC[C@@H]13)n1cnnc1CO:

1: C1-C2-C3-C4 63°; C1-C2-N17-C18 -42°; N20-C21-C22-O23 -110°; C21-C22-O23-H54 65° | 0.00
2: C1-C2-C3-C4 -41°; C1-C2-N17-C18 -86°; N20-C21-C22-O23 -109°; C21-C22-O23-H54 64° | 1.73
3: C1-C2-C3-C4 65°; C1-C2-N17-C18 -35°; N20-C21-C22-O23 121°; C21-C22-O23-H54 -173° | 1.77
4: C1-C2-C3-C4 65°; C1-C2-N17-C18 149°; N20-C21-C22-O23 7°; C21-C22-O23-H54 -7°; hydrogen bond O23-H···N20 2.02 Å | 1.97

C[C@@H]([C@@H]1CC[C@H]2CCC[C@]23CCCCC[C@H]13)n1cnnc1CO:

1: C1-C2-C3-C4 -67°; C1-C2-N17-C18 -71°; N20-C21-C22-O23 -1°; C21-C22-O23-H54 2°; C2 on C3 equatorial; C7 on C6 equatorial; C9 on C10 axial; C11 on C10 equatorial; C15 on C16 axial; hydrogen bond O23-H···N20 2.07 Å | 0.00
2: C1-C2-C3-C4 -62°; C1-C2-N17-C18 120°; N20-C21-C22-O23 104°; C21-C22-O23-H54 -61°; C2 on C3 equatorial; C7 on C6 equatorial; C9 on C10 axial; C11 on C10 equatorial; C15 on C16 axial | 1.13
3: C1-C2-C3-C4 -66°; C1-C2-N17-C18 101°; N20-C21-C22-O23 -126°; C21-C22-O23-H54 169°; C2 on C3 equatorial; C7 on C6 equatorial; C9 on C10 axial; C11 on C10 equatorial; C15 on C16 axial | 2.16
4: C1-C2-C3-C4 -64°; C1-C2-N17-C18 131°; N20-C21-C22-O23 113°; C21-C22-O23-H54 -62°; C2 on C3 equatorial; C7 on C6 equatorial; C9 on C10 axial; C11 on C10 equatorial; C15 on C16 axial | 3.88
5: C1-C2-C3-C4 -164°; C1-C2-N17-C18 -35°; N20-C21-C22-O23 114°; C21-C22-O23-H54 -64°; C2 on C3 equatorial; C7 on C6 equatorial; C9 on C10 axial; C11 on C10 equatorial; C15 on C16 axial | 4.66

CC(=O)CNC(=O)c1cccc(C#N)c1:

1: C1-C2-C4-N5 -177°; C2-C4-N5-C6 -172°; C4-N5-C6-O7 -3°; N5-C6-C8-C9 -163° | 0.00
2: C1-C2-C4-N5 -175°; C2-C4-N5-C6 -171°; C4-N5-C6-O7 -4°; N5-C6-C8-C9 18° | 0.07
3: C1-C2-C4-N5 178°; C2-C4-N5-C6 174°; C4-N5-C6-O7 2°; N5-C6-C8-C9 -17° | 0.08
4: C1-C2-C4-N5 -167°; C2-C4-N5-C6 80°; C4-N5-C6-O7 11°; N5-C6-C8-C9 159° | 1.41
5: C1-C2-C4-N5 -167°; C2-C4-N5-C6 85°; C4-N5-C6-O7 12°; N5-C6-C8-C9 -21° | 1.78

CN(C)C1=C[C@@H](c2ccc(Cl)cc2)C1:

1: C1-N2-C4-C5 -149°; C5-C6-C7-C8 -138° | 0.00
2: C1-N2-C4-C5 12°; C5-C6-C7-C8 38° | 0.15
3: C1-N2-C4-C5 150°; C5-C6-C7-C8 24° | 0.23

C[C@@H]([C@H]1CCCO1)C1(OC(F)(F)F)CC1:

1: C1-C2-C3-C4 -58°; C1-C2-C8-O9 73°; C2-C8-O9-C10 93°; C8-O9-C10-F11 -40° | 0.00
2: C1-C2-C3-C4 -176°; C1-C2-C8-O9 163°; C2-C8-O9-C10 -91°; C8-O9-C10-F11 39° | 0.22
3: C1-C2-C3-C4 -58°; C1-C2-C8-O9 70°; C2-C8-O9-C10 66°; C8-O9-C10-F11 34° | 0.29
4: C1-C2-C3-C4 -72°; C1-C2-C8-O9 173°; C2-C8-O9-C10 -65°; C8-O9-C10-F11 84° | 0.49
5: C1-C2-C3-C4 72°; C1-C2-C8-O9 -60°; C2-C8-O9-C10 114°; C8-O9-C10-F11 -43° | 0.57